Conformers (calculated, isolated molecules, atoms numbered as in the SMILES, hydrogens last, from a machine-learned potential, ±0.004 eV)

**F[C@H]1CO[C@@H](S)C1**

| conformer | shape | energy above the lowest (eV) |
| --- | --- | --- |
| 1 | O4-C5-S6-H12 81° | 0.000 |
| 2 | O4-C5-S6-H12 -67° | 0.003 |

14
F[C@H]1CO[C@@H](S)C1 conformer 1, 0.000 eV
F 1.66 -0.92 0.53
C 0.42 -1.05 -0.10
C -0.69 -0.80 0.92
O -1.41 0.34 0.48
C -0.55 1.11 -0.32
S 0.50 2.27 0.62
C 0.23 0.07 -1.11
H 0.41 -2.04 -0.54
H -0.24 -0.62 1.90
H -1.40 -1.63 1.00
H -1.17 1.75 -0.94
H 1.43 1.38 0.99
H 1.18 0.42 -1.51
H -0.39 -0.29 -1.93

14
F[C@H]1CO[C@@H](S)C1 conformer 2, 0.003 eV
F 1.34 1.57 -0.62
C 1.19 0.46 0.20
C 0.06 0.72 1.20
O -0.90 -0.32 1.02
C -0.80 -0.75 -0.32
S -1.67 0.34 -1.50
C 0.69 -0.73 -0.60
H 2.15 0.29 0.67
H -0.38 1.70 0.98
H 0.38 0.69 2.24
H -1.26 -1.73 -0.37
H -2.90 0.06 -1.04
H 0.95 -0.64 -1.66
H 1.13 -1.65 -0.21

**OC[C@H](CC1CC1)c1ccc(C(F)(F)F)cc1**

| conformer | shape | energy above the lowest (eV) |
| --- | --- | --- |
| 1 | H18-O1-C2-C3 -60°; O1-C2-C3-C4 -175°; C2-C3-C4-C5 175°; C3-C4-C5-C6 -80°; C2-C3-C8-C9 65° | 0.000 |
| 2 | H18-O1-C2-C3 -59°; O1-C2-C3-C4 -177°; C2-C3-C4-C5 64°; C3-C4-C5-C6 -162°; C2-C3-C8-C9 -115° | 0.035 |
| 3 | H18-O1-C2-C3 -60°; O1-C2-C3-C4 -176°; C2-C3-C4-C5 68°; C3-C4-C5-C6 150°; C2-C3-C8-C9 67° | 0.036 |
| 4 | H18-O1-C2-C3 176°; O1-C2-C3-C4 57°; C2-C3-C4-C5 173°; C3-C4-C5-C6 -81°; C2-C3-C8-C9 -113° | 0.048 |
| 5 | H18-O1-C2-C3 -179°; O1-C2-C3-C4 -62°; C2-C3-C4-C5 172°; C3-C4-C5-C6 159°; C2-C3-C8-C9 61° | 0.048 |

**CS(=O)(=O)c1cccc2ccc([N+](=O)[O-])cc12**

| conformer | shape | energy above the lowest (eV) |
| --- | --- | --- |
| 1 | C1-S2-C5-C6 -108°; C11-C12-N13-O14 176° | 0.000 |
| 2 | C1-S2-C5-C6 0°; C11-C12-N13-O14 179° | 0.158 |

**COC(=O)/C=N/C(=O)COc1ccccc1**

| conformer | shape | energy above the lowest (eV) |
| --- | --- | --- |
| 1 | C1-O2-C3-O4 0°; O2-C3-C5-N6 3°; C5-N6-C7-O8 -77°; N6-C7-C9-O10 -35°; C7-C9-O10-C11 -65° | 0.000 |
| 2 | C1-O2-C3-O4 0°; O2-C3-C5-N6 0°; C5-N6-C7-O8 -75°; N6-C7-C9-O10 -37°; C7-C9-O10-C11 173° | 0.082 |
| 3 | C1-O2-C3-O4 0°; O2-C3-C5-N6 -1°; C5-N6-C7-O8 -55°; N6-C7-C9-O10 -180°; C7-C9-O10-C11 -79° | 0.091 |
| 4 | C1-O2-C3-O4 0°; O2-C3-C5-N6 1°; C5-N6-C7-O8 -1°; N6-C7-C9-O10 180°; C7-C9-O10-C11 180° | 0.157 |

**COC(=O)/C=N\C(=O)COc1ccccc1**

| conformer | shape | energy above the lowest (eV) |
| --- | --- | --- |
| 1 | C1-O2-C3-O4 0°; O2-C3-C5-N6 179°; C5-N6-C7-O8 -102°; N6-C7-C9-O10 -15°; C7-C9-O10-C11 -176° | 0.000 |
| 2 | C1-O2-C3-O4 1°; O2-C3-C5-N6 5°; C5-N6-C7-O8 -91°; N6-C7-C9-O10 -71°; C7-C9-O10-C11 -84° | 0.030 |
| 3 | C1-O2-C3-O4 3°; O2-C3-C5-N6 4°; C5-N6-C7-O8 -103°; N6-C7-C9-O10 -21°; C7-C9-O10-C11 -114° | 0.046 |
| 4 | C1-O2-C3-O4 -6°; O2-C3-C5-N6 -30°; C5-N6-C7-O8 -70°; N6-C7-C9-O10 171°; C7-C9-O10-C11 80° | 0.100 |

**CP(C)c1snnc1N[C@H]1CCC[C@H]2CCC[C@H]2CN1**

| conformer | shape | energy above the lowest (eV) |
| --- | --- | --- |
| 1 | C1-P2-C4-S5 33°; N7-C8-N9-C10 -24°; C8-N9-C10-C11 176° | 0.000 |
| 2 | C1-P2-C4-S5 28°; N7-C8-N9-C10 -22°; C8-N9-C10-C11 175° | 0.047 |
| 3 | C1-P2-C4-S5 81°; N7-C8-N9-C10 28°; C8-N9-C10-C11 76° | 0.075 |
| 4 | C1-P2-C4-S5 -65°; N7-C8-N9-C10 52°; C8-N9-C10-C11 -83° | 0.095 |
| 5 | C1-P2-C4-S5 -129°; N7-C8-N9-C10 12°; C8-N9-C10-C11 164° | 0.102 |